Distorted molecules, calculated positions (Å) and forces (eV/Å, ±0.009). Atoms in the order of the SMILES, hydrogens last

## C=CO[C@@H](C#CC)/C=C/C(C)=O

Energy above the relaxed shape: 4.579 eV

24
positions, forces
C 0.544 -0.287 3.540 -0.603 3.754 -4.661
C 0.089 -1.266 2.794 0.403 7.438 -3.899
O -0.275 -1.269 1.487 -0.610 0.252 -0.820
C -0.345 0.011 0.734 6.030 1.071 5.593
C 1.119 0.483 0.522 -0.490 -0.161 0.004
C 2.278 0.783 0.291 -2.475 -0.430 0.231
C 3.611 1.120 -0.049 -1.846 4.824 -6.385
C -0.970 -0.230 -0.451 -6.366 -1.362 -5.359
C -0.678 0.128 -1.794 -0.541 -3.016 10.918
C -1.515 -0.087 -2.783 -6.357 0.039 -3.872
C -3.018 -0.559 -2.649 1.424 2.014 3.759
O -1.180 0.363 -3.836 0.867 0.691 -3.627
H 0.686 0.742 3.065 -0.105 -1.443 1.128
H 0.828 -0.468 4.472 1.053 -0.581 3.785
H 0.075 -2.090 3.204 -0.631 -8.669 3.278
H -0.779 0.727 1.481 -0.280 -0.339 -1.062
H 3.817 2.329 -0.156 -0.935 -2.845 0.177
H 3.952 0.697 -1.045 -0.624 0.381 1.116
H 4.246 0.871 0.608 4.676 -2.182 5.021
H -2.073 -0.676 -0.178 2.710 0.665 -1.191
H 0.113 0.699 -1.785 4.383 2.658 -1.324
H -3.538 -0.651 -3.527 -0.648 0.304 -2.476
H -3.643 0.221 -1.939 1.709 -2.338 -1.450
H -2.895 -1.555 -2.289 -0.744 -0.727 1.116

Bond to hydrogen, length, relaxed length, force on H away from its neighbour:
C1–H13 1.142 1.078 -1.782
C1–H14 0.991 1.078 3.968
C2–H15 0.920 1.079 9.230
C4–H16 1.122 1.097 -0.815
C7–H17 1.231 1.088 -2.966
C7–H18 1.135 1.088 -1.309
C7–H19 0.947 1.089 7.192
C8–H20 1.221 1.082 -2.958
C9–H21 0.976 1.083 5.097
C11–H22 1.025 1.085 2.423
C11–H23 1.226 1.090 -3.198
C11–H24 1.066 1.089 0.970

## C(=CCOc1ccccc1)=CCc1ccccc1

Energy above the relaxed shape: 0.835 eV

34
positions, forces
C -2.195 1.597 -0.506 -0.557 -0.460 -1.379
C -2.562 1.185 -1.678 0.496 -0.236 -1.375
C -1.572 1.038 -2.834 -1.513 -0.938 -0.215
O -1.378 -0.354 -3.174 -1.093 1.889 -0.850
C -0.652 -1.109 -2.368 0.767 -0.767 0.974
C -0.674 -2.446 -2.673 0.964 -2.166 0.819
C 0.093 -3.361 -1.896 -0.362 1.191 -0.433
C 0.880 -2.937 -0.844 -1.533 3.493 -0.949
C 0.889 -1.551 -0.519 -1.353 -1.431 -2.104
C 0.119 -0.677 -1.283 0.247 1.159 0.406
C -1.760 1.889 0.650 0.838 2.401 3.475
C -1.304 0.909 1.698 0.637 -1.728 -3.077
C 0.168 0.951 1.954 0.556 -1.148 2.389
C 1.094 1.700 1.297 -0.565 1.895 -2.638
C 2.452 1.674 1.564 0.761 0.040 0.452
C 2.912 0.868 2.610 1.398 0.151 -0.597
C 2.030 0.069 3.331 -0.622 1.513 -1.604
C 0.691 0.149 3.012 -1.994 -1.053 0.509
H -3.576 0.899 -1.890 -0.296 -0.011 0.022
H -1.992 1.480 -3.752 0.264 -0.172 0.432
H -0.640 1.474 -2.601 1.015 0.653 0.225
H -1.255 -2.854 -3.487 -0.100 0.310 -0.078
H 0.090 -4.395 -2.134 -0.170 -0.724 -0.311
H 1.430 -3.542 -0.255 1.643 -2.238 1.563
H 1.459 -1.163 0.262 0.861 0.457 1.224
H 0.144 0.391 -1.013 -0.046 -0.687 -0.184
H -1.703 2.959 1.031 -0.205 -1.169 -0.876
H -1.525 -0.113 1.275 0.186 0.750 0.457
H -1.871 0.980 2.566 -0.874 0.403 1.673
H 0.738 2.354 0.446 0.452 -0.739 1.034
H 3.135 2.308 0.966 -0.463 -0.579 0.545
H 4.002 0.812 2.801 -0.816 0.087 -0.023
H 2.369 -0.562 4.078 0.538 -1.047 1.325
H -0.037 -0.497 3.603 0.938 0.903 -0.834

Bond to hydrogen, length, relaxed length, force on H away from its neighbour:
C2–H19 1.075 1.084 0.278
C3–H20 1.102 1.087 -0.529
C3–H21 1.055 1.091 1.216
C6–H22 1.080 1.080 -0.005
C7–H23 1.061 1.081 0.776
C8–H24 1.008 1.080 3.154
C9–H25 1.042 1.082 1.559
C10–H26 1.102 1.078 -0.712
C11–H27 1.137 1.084 -1.404
C12–H28 1.128 1.092 -0.887
C12–H29 1.039 1.093 1.902
C14–H30 1.131 1.082 -1.348
C15–H31 1.107 1.081 -0.911
C16–H32 1.108 1.080 -0.811
C17–H33 1.035 1.081 1.771
C18–H34 1.139 1.083 -1.545

## C#C[C@@H](C=C)C[C@H](C=C)Cc1ccccc1

Energy above the relaxed shape: 2.744 eV

34
positions, forces
C 0.594 2.151 -4.840 0.864 1.282 -8.223
C 0.497 2.022 -3.704 -0.016 -1.039 7.459
C 0.442 1.804 -2.244 -1.231 0.277 -0.104
C -0.638 2.767 -1.702 -0.765 0.779 2.732
C -0.466 3.623 -0.594 2.808 -4.024 -4.035
C 0.097 0.292 -1.963 -2.462 2.591 0.703
C 0.166 -0.019 -0.437 -4.774 -0.060 -1.850
C 1.468 0.144 0.066 2.409 0.040 0.884
C 1.762 0.912 1.118 1.796 -0.277 0.191
C -0.368 -1.504 -0.296 -0.853 -0.490 -3.165
C -0.531 -1.951 1.069 2.389 -0.902 0.410
C -1.574 -1.539 1.753 -4.875 1.490 4.137
C -1.832 -1.797 3.150 5.683 -3.204 -0.824
C -0.874 -2.589 3.890 1.690 1.854 -7.558
C 0.303 -2.970 3.098 1.180 -1.679 1.519
C 0.469 -2.680 1.761 -0.965 0.495 -0.819
H 0.759 2.372 -5.900 -0.329 -0.369 1.176
H 1.391 2.043 -1.754 -0.037 0.073 -0.283
H -1.703 2.623 -2.066 1.508 0.249 0.063
H -1.212 4.228 -0.285 -2.159 1.737 1.110
H 0.550 3.660 -0.182 -0.582 0.287 0.066
H 0.686 -0.286 -2.579 1.836 -1.458 -0.914
H -0.929 0.145 -2.431 0.828 0.049 1.047
H -0.567 0.750 0.061 1.148 -1.650 -0.640
H 2.211 -0.446 -0.489 0.169 0.382 0.484
H 0.991 1.446 1.651 -0.028 0.076 0.011
H 2.823 0.988 1.483 -1.309 -0.006 -0.340
H -1.402 -1.637 -0.901 2.250 0.570 1.344
H 0.338 -2.229 -0.813 -0.547 1.053 0.306
H -2.408 -0.953 1.360 0.537 -0.087 -0.683
H -2.615 -1.571 3.720 -3.529 1.535 1.294
H -0.868 -2.900 4.829 -0.638 -0.953 4.056
H 1.191 -3.642 3.502 -2.169 1.508 -0.235
H 1.290 -3.008 1.125 0.174 -0.127 0.681

Bond to hydrogen, length, relaxed length, force on H away from its neighbour:
C1–H17 1.095 1.061 -1.262
C3–H18 1.094 1.092 -0.143
C4–H19 1.135 1.085 -1.467
C5–H20 1.009 1.082 2.978
C5–H21 1.097 1.082 -0.505
C6–H22 1.030 1.093 2.415
C6–H23 1.137 1.093 -1.184
C7–H24 1.173 1.094 -2.070
C8–H25 1.099 1.087 -0.335
C9–H26 1.079 1.083 0.063
C9–H27 1.125 1.081 -1.346
C10–H28 1.205 1.092 -2.668
C10–H29 1.136 1.093 -1.151
C12–H30 1.092 1.084 -0.211
C13–H31 0.995 1.081 3.869
C14–H32 0.989 1.079 4.146
C15–H33 1.185 1.081 -2.561
C16–H34 1.089 1.082 -0.228